Reaction enthalpies from bond strengths, computed (isolated molecules, 298.15 K, bond dissociation enthalpies in kJ/mol, ±3 kJ/mol)

CC(=O)c1cccc2ccc(N)cc12 + chloromethane (CCl) -> acetone (CC(C)=O) + Nc1ccc2cccc(Cl)c2c1: ΔH -8.9 kJ/mol
  broken: C-C in CC(=O)c1cccc2ccc(N)cc12 402.0, C-Cl in chloromethane (CCl) 349.7
  formed: C-C in acetone (CC(C)=O) 352.2, C-Cl in Nc1ccc2cccc(Cl)c2c1 408.4

CC(=O)c1cccc2ccc(O)cc12 + hydrogen chloride (Cl) -> CC(=O)c1cccc2ccc(Cl)cc12 + water (O): ΔH 1.9 kJ/mol
  broken: C-O in CC(=O)c1cccc2ccc(O)cc12 472.1, Cl-H in hydrogen chloride (Cl) 431.1
  formed: C-Cl in CC(=O)c1cccc2ccc(Cl)cc12 404.9, O-H in water (O) 496.4

CC(=O)c1cccc2ccc(S)cc12 + hydrogen chloride (Cl) -> chloromethane (CCl) + O=Cc1cccc2ccc(S)cc12: ΔH 47.8 kJ/mol
  broken: C-C in CC(=O)c1cccc2ccc(S)cc12 344.6, Cl-H in hydrogen chloride (Cl) 431.1
  formed: C-Cl in chloromethane (CCl) 349.7, C-H in O=Cc1cccc2ccc(S)cc12 378.2